**Calculated vibrations (gas phase, harmonic)**

FCCBCl, C2H5BClF

Harmonic vibrations (cm^-1): 71, 135, 152, 338, 538, 575, 735, 824, 917, 986, 1057, 1095, 1180, 1228, 1289, 1318, 1412, 1455, 1525, 2673, 3016, 3050, 3067, 3121
Zero-point energy: 1.968 eV
Entropy at 298.15 K (vibrations below 60 cm^-1 counted as 60): 332.1 J/(mol K)
Rotational constants (GHz): 10.881, 1.672, 1.475

C[C@H]1C(=O)N[C@H]1C=O, C5H7NO2

Harmonic vibrations (cm^-1): 72, 96, 207, 221, 246, 262, 402, 444, 513, 685, 696, 762, 807, 837, 949, 969, 1066, 1088, 1111, 1155, 1189, 1207, 1280, 1340, 1361, 1394, 1410, 1421, 1505, 1508, 1780, 1865, 2938, 3043, 3049, 3101, 3122, 3132, 3614
Zero-point energy: 3.214 eV
Entropy at 298.15 K (vibrations below 60 cm^-1 counted as 60): 366.5 J/(mol K)
Rotational constants (GHz): 3.240, 1.774, 1.430

CN[C@H]1[C@H]2C[C@H]2C[C@H](C)[C@H]1OC(F)(F)F, C10H16F3NO

Harmonic vibrations (cm^-1): 36, 57, 66, 116, 130, 141, 204, 219, 222, 252, 271, 295, 319, 348, 389, 399, 433, 470, 487, 576, 605, 633, 661, 690, 710, 774, 799, 824, 850, 878, 904, 922, 926, 974, 1009, 1024, 1057, 1066, 1079, 1088, 1122, 1127, 1138, 1148, 1164, 1178, 1185, 1198, 1203, 1244, 1246, 1281, 1317, 1327, 1334, 1352, 1370, 1386, 1390, 1408, 1416, 1427, 1433, 1458, 1491, 1495, 1504, 1505, 1508, 1513, 1528, 2960, 2969, 3013, 3035, 3050, 3059, 3071, 3084, 3107, 3130, 3135, 3143, 3158, 3174, 3236, 3535
Zero-point energy: 7.077 eV
Entropy at 298.15 K (vibrations below 60 cm^-1 counted as 60): 497.2 J/(mol K)
Rotational constants (GHz): 0.889, 0.457, 0.358

CN[C@H]1[C@H]2C[C@H]2C[C@@H](C)[C@H]1OC(F)(F)F, C10H16F3NO

Harmonic vibrations (cm^-1): 31, 71, 87, 94, 124, 153, 185, 195, 209, 258, 262, 273, 309, 359, 393, 426, 439, 458, 496, 546, 610, 615, 641, 670, 724, 760, 817, 841, 856, 883, 893, 913, 946, 968, 1009, 1022, 1030, 1052, 1067, 1092, 1120, 1140, 1145, 1150, 1164, 1170, 1194, 1202, 1224, 1246, 1253, 1264, 1291, 1308, 1319, 1356, 1367, 1375, 1393, 1404, 1419, 1424, 1439, 1458, 1493, 1498, 1502, 1503, 1508, 1514, 1531, 2992, 3008, 3020, 3041, 3045, 3073, 3087, 3090, 3115, 3121, 3126, 3145, 3157, 3170, 3237, 3523
Zero-point energy: 7.074 eV
Entropy at 298.15 K (vibrations below 60 cm^-1 counted as 60): 497.1 J/(mol K)
Rotational constants (GHz): 0.745, 0.546, 0.403